**Reaction thermochemistry (calculated, isolated molecules, 298.15 K, from a machine-learned potential, ±0.8 kcal/mol)**

| reaction | type | reaction enthalpy (kcal/mol) |
| --- | --- | --- |
| CC(C)c1cccc(C(F)(F)F)c1 + chlorine (ClCl) = CC(C)c1ccc(Cl)c(C(F)(F)F)c1 + hydrogen chloride (Cl) | chlorination of the aromatic ring | -26.2 |
| CC(C)c1cccc(C(F)(F)F)c1 + nitric acid (O[N+](=O)[O-]) = CC(C)c1ccc([N+](=O)[O-])c(C(F)(F)F)c1 + water (O) | nitration of the aromatic ring with nitric acid | -22.5 |
| CC(C)c1cccc(C(F)(F)F)c1 + methane (C) = ethane (CC) + CCc1cccc(C(F)(F)F)c1 | exchange of groups with methane | 3.8 |
| CC(C)c1cccc(C(F)(F)F)c1 + chlorine (ClCl) = CC(CCl)c1cccc(C(F)(F)F)c1 + hydrogen chloride (Cl) | chlorination of a saturated carbon | -28.3 |
| C#CC1CCC=CC1c1ccccc1 + chlorine (ClCl) = C#CC1CC(Cl)C=CC1c1ccccc1 + hydrogen chloride (Cl) | chlorination of a saturated carbon | -31.0 |
| C#CC1CCC=CC1c1ccccc1 + bromine (BrBr) = C#CC1CCC(Br)C(Br)C1c1ccccc1 | addition of bromine to the C=C bond | -29.6 |
| C#CC1CCC=CC1c1ccccc1 + nitric acid (O[N+](=O)[O-]) = C#CC1CCC=CC1c1ccccc1[N+](=O)[O-] + water (O) | nitration of the aromatic ring with nitric acid | -27.7 |
| C#CC1CCC=CC1c1ccccc1 + hydrogen bromide (Br) = C#CC1CCC(Br)CC1c1ccccc1 | addition of hydrogen bromide to the C=C bond | -17.7 |
| COC(=O)c1cccc(C(=O)NCBr)c1 + nitric acid (O[N+](=O)[O-]) = COC(=O)c1cccc(C(=O)NCBr)c1[N+](=O)[O-] + water (O) | nitration of the aromatic ring with nitric acid | -20.4 |
| COC(=O)c1cccc(C(=O)NCBr)c1 + methane (C) = methyl formate (COC=O) + Cc1cccc(C(=O)NCBr)c1 | exchange of groups with methane | 9.6 |
| COC(=O)c1cccc(C(=O)NCBr)c1 + methane (C) = COC(=O)c1cccc(C)c1 + O=CNCBr | exchange of groups with methane | 9.6 |
| COC(=O)c1cccc(C(=O)NCBr)c1 + chlorine (ClCl) = COC(=O)c1cc(C(=O)NCBr)ccc1Cl + hydrogen chloride (Cl) | chlorination of the aromatic ring | -23.8 |
| OB(O)Cc1cnon1 + chlorine (ClCl) = OB(O)Cc1nonc1Cl + hydrogen chloride (Cl) | chlorination of the aromatic ring | -28.3 |
| OB(O)Cc1cnon1 + nitric acid (O[N+](=O)[O-]) = O=[N+]([O-])c1nonc1CB(O)O + water (O) | nitration of the aromatic ring with nitric acid | -19.3 |
| OB(O)Cc1cnon1 + chlorine (ClCl) = OB(O)C(Cl)c1cnon1 + hydrogen chloride (Cl) | chlorination of a saturated carbon | -25.4 |
| CCCCCC[N+](=O)[O-] + methane (C) = pentane (CCCCC) + CC[N+](=O)[O-] | exchange of groups with methane | 3.4 |
| CCCCCC[N+](=O)[O-] + 3 hydrogen ([H][H]) = CCCCCCN + 2 water (O) | reduction of the nitro group with hydrogen | -101.3 |
| CCCCCC[N+](=O)[O-] + chlorine (ClCl) = CCC(Cl)CCC[N+](=O)[O-] + hydrogen chloride (Cl) | chlorination of a saturated carbon | -32.0 |
| CCCCCC[N+](=O)[O-] + methane (C) = butane (CCCC) + CCC[N+](=O)[O-] | exchange of groups with methane | 2.8 |
| CCc1ccc2cccnc2c1 + nitric acid (O[N+](=O)[O-]) = CCc1ccc2cccnc2c1[N+](=O)[O-] + water (O) | nitration of the aromatic ring with nitric acid | -25.4 |
| CCc1ccc2cccnc2c1 + nitric acid (O[N+](=O)[O-]) = CCc1cc2ncccc2cc1[N+](=O)[O-] + water (O) | nitration of the aromatic ring with nitric acid | -27.4 |
| CCc1ccc2cccnc2c1 + methane (C) = ethane (CC) + Cc1ccc2cccnc2c1 | exchange of groups with methane | 2.5 |
| CCc1ccc2cccnc2c1 + chlorine (ClCl) = CC(Cl)c1ccc2cccnc2c1 + hydrogen chloride (Cl) | chlorination of a saturated carbon | -30.2 |
| CC(=O)OC(C)COC(F)(F)F + chlorine (ClCl) = CC(=O)OC(C)(Cl)COC(F)(F)F + hydrogen chloride (Cl) | chlorination of a saturated carbon | -27.8 |
| CC(=O)OC(C)COC(F)(F)F + methane (C) = ethyl acetate (CCOC(C)=O) + CCOC(F)(F)F | exchange of groups with methane | 4.1 |
| CC(=O)OC(C)COC(F)(F)F + water (O) = acetic acid (CC(=O)O) + CC(O)COC(F)(F)F | hydrolysis of the C(=O)-O bond | 1.9 |
| CC(=O)OC(C)COC(F)(F)F + chlorine (ClCl) = CC(=O)OC(C)C(Cl)OC(F)(F)F + hydrogen chloride (Cl) | chlorination of a saturated carbon | -27.7 |